Computed enthalpies of homolysis (gas phase, 298.15 K, some bonds left out, ±0.4 kcal/mol)

ONc1nnsn1

| bond | radicals formed | enthalpy of homolysis (kcal/mol) |
| --- | --- | --- |
| N-O | hydroxyl radical, [OH] + [NH]c1nnsn1 | 53.9 |
| O-H | [O]Nc1nnsn1 + hydrogen atom, [H] | 77.3 |
| N-H | O[N]c1nnsn1 + hydrogen atom, [H] | 80.7 |
| C-N | [NH]O + [c]1nnsn1 | 90.2 |

Oc1cc(F)co1

| bond | radicals formed | enthalpy of homolysis (kcal/mol) |
| --- | --- | --- |
| O-H | [O]c1cc(F)co1 + hydrogen atom, [H] | 67.4 |
| C-O | hydroxyl radical, [OH] + Fc1c[c]oc1 | 118.5 |
| C-H | Oc1[c]c(F)co1 + hydrogen atom, [H] | 123.2 |
| C-F | Oc1c[c]co1 + fluorine atom, [F] | 127.4 |

Oc1cc[nH]c1

| bond | radicals formed | enthalpy of homolysis (kcal/mol) |
| --- | --- | --- |
| O-H | [O]c1cc[nH]c1 + hydrogen atom, [H] | 79.1 |
| N-H | OC1=C[N]C=C1 + hydrogen atom, [H] | 88.5 |
| C-O | hydroxyl radical, [OH] + [c]1cc[nH]c1 | 112.5 |
| C-H | Oc1[c][nH]cc1 + hydrogen atom, [H] | 115.7 |
| C-H | Oc1c[c][nH]c1 + hydrogen atom, [H] | 119.6 |
| C-H | Oc1[c]c[nH]c1 + hydrogen atom, [H] | 119.8 |

Oc1ccc(O)c(O)c1

| bond | radicals formed | enthalpy of homolysis (kcal/mol) |
| --- | --- | --- |
| O-H | [O]c1ccc(O)cc1O + hydrogen atom, [H] | 75.3 |
| O-H | [O]c1cc(O)ccc1O + hydrogen atom, [H] | 76.9 |
| O-H | [O]c1ccc(O)c(O)c1 + hydrogen atom, [H] | 81.8 |
| C-O | hydroxyl radical, [OH] + Oc1c[c]ccc1O | 110.8 |
| C-O | Oc1[c]ccc(O)c1 + hydroxyl radical, [OH] | 112.0 |
| C-O | Oc1[c]cc(O)cc1 + hydroxyl radical, [OH] | 112.8 |
| C-H | Oc1c[c]c(O)c(O)c1 + hydrogen atom, [H] | 113.4 |
| C-H | Oc1[c]cc(O)c(O)c1 + hydrogen atom, [H] | 114.4 |
| C-H | Oc1[c]c(O)c(O)cc1 + hydrogen atom, [H] | 115.0 |

Oc1ccn(C(F)F)n1

| bond | radicals formed | enthalpy of homolysis (kcal/mol) |
| --- | --- | --- |
| O-H | [O]c1ccn(C(F)F)n1 + hydrogen atom, [H] | 89.4 |
| C-N | OC1=N[N]C=C1 + F[CH]F | 90.9 |
| C-O | hydroxyl radical, [OH] + FC(F)n1cc[c]n1 | 117.9 |
| C-F | Oc1ccn([CH]F)n1 + fluorine atom, [F] | 117.9 |
| C-H | Oc1c[c]n(C(F)F)n1 + hydrogen atom, [H] | 120.8 |
| C-H | Oc1[c]cn(C(F)F)n1 + hydrogen atom, [H] | 122.1 |

Oc1ccnn1C(F)F

| bond | radicals formed | enthalpy of homolysis (kcal/mol) |
| --- | --- | --- |
| O-H | [O]c1ccnn1C(F)F + hydrogen atom, [H] | 76.9 |
| C-N | OC1=CC=N[N]1 + F[CH]F | 85.6 |
| C-H | Oc1ccnn1[C](F)F + hydrogen atom, [H] | 104.0 |
| C-O | hydroxyl radical, [OH] + FC(F)n1[c]ccn1 | 115.7 |
| C-H | Oc1c[c]nn1C(F)F + hydrogen atom, [H] | 117.0 |
| C-F | Oc1ccnn1[CH]F + fluorine atom, [F] | 119.3 |
| C-H | Oc1[c]cnn1C(F)F + hydrogen atom, [H] | 121.0 |

Oc1ccnnc1

| bond | radicals formed | enthalpy of homolysis (kcal/mol) |
| --- | --- | --- |
| O-H | [O]c1ccnnc1 + hydrogen atom, [H] | 94.2 |
| C-H | Oc1[c]nncc1 + hydrogen atom, [H] | 107.2 |
| C-H | Oc1c[c]nnc1 + hydrogen atom, [H] | 109.0 |
| C-O | hydroxyl radical, [OH] + [c]1ccnnc1 | 111.1 |
| C-H | Oc1[c]cnnc1 + hydrogen atom, [H] | 112.1 |

Oc1ccnnn1

| bond | radicals formed | enthalpy of homolysis (kcal/mol) |
| --- | --- | --- |
| O-H | [O]c1ccnnn1 + hydrogen atom, [H] | 95.0 |
| C-H | Oc1c[c]nnn1 + hydrogen atom, [H] | 109.2 |
| C-H | Oc1[c]cnnn1 + hydrogen atom, [H] | 113.1 |
| C-O | hydroxyl radical, [OH] + [c]1ccnnn1 | 115.7 |